Calculated positions (Å) and forces (eV/Å, ±0.009), distorted molecules. Atoms in the order of the SMILES, hydrogens last

## N#CC/C=C/C(=O)OCc1ccncc1

Energy above the relaxed shape: 0.523 eV

{"atoms": ["N", "C", "C", "C", "C", "C", "O", "O", "C", "C", "C", "C", "N", "C", "C", "H", "H", "H", "H", "H", "H", "H", "H", "H", "H"],
 "positions": [[3.574, 2.752, 2.916], [2.446, 3.001, 2.887], [1.017, 3.298, 2.826], [0.312, 2.606, 1.697], [0.887, 1.79, 0.816], [-0.03, 1.19, -0.261], [-1.116, 1.356, -0.413], [0.82, 0.379, -1.025], [0.117, -0.297, -2.086], [-0.517, -1.564, -1.589], [0.232, -2.729, -1.463], [-0.385, -3.877, -0.982], [-1.671, -3.933, -0.627], [-2.382, -2.81, -0.754], [-1.858, -1.611, -1.223], [0.889, 4.378, 2.733], [0.561, 3.014, 3.776], [-0.75, 2.798, 1.608], [1.941, 1.549, 0.844], [-0.627, 0.376, -2.506], [0.885, -0.511, -2.823], [1.278, -2.748, -1.736], [0.178, -4.795, -0.877], [-3.423, -2.872, -0.464], [-2.475, -0.727, -1.289]],
 "forces": [[-0.039, 0.009, -0.003], [0.047, -0.012, -0.003], [-0.067, 0.031, 0.06], [0.144, -0.028, 0.015], [-1.119, -0.045, -0.421], [11.495, -1.492, 1.954], [-9.288, 1.335, -1.441], [-1.261, 0.382, 0.103], [0.243, -0.028, 0.052], [0.016, 0.001, -0.056], [-0.054, -0.029, 0.023], [0.003, 0.048, 0.002], [-0.015, -0.003, -0.01], [-0.002, 0.0, 0.011], [0.04, -0.048, 0.011], [0.014, 0.013, 0.012], [0.019, 0.008, -0.009], [-0.014, 0.033, 0.032], [-0.095, -0.102, -0.168], [-0.016, -0.034, -0.063], [-0.036, -0.03, -0.085], [0.018, 0.009, -0.007], [0.006, -0.016, 0.002], [-0.001, -0.006, 0.002], [-0.037, 0.004, -0.013]]}

## C#CCCSSC[S@](C)=O

Energy above the relaxed shape: 5.639 eV

{"atoms": ["C", "C", "C", "C", "S", "S", "C", "S", "C", "O", "H", "H", "H", "H", "H", "H", "H", "H", "H", "H"],
 "positions": [[-1.73, 1.731, -3.576], [-1.254, 1.588, -2.577], [-0.788, 1.608, -1.023], [0.837, 1.529, -0.782], [1.406, 0.081, -1.602], [0.45, -1.583, -0.54], [1.492, -1.733, 0.951], [0.793, -0.856, 2.363], [-0.807, -1.693, 2.488], [0.598, 0.435, 1.857], [-1.918, 1.704, -4.612], [-1.12, 2.617, -0.57], [-1.117, 0.97, -0.305], [1.199, 2.331, -1.648], [0.946, 1.532, 0.122], [1.497, -2.8, 1.135], [2.505, -1.295, 0.791], [-1.305, -1.699, 1.772], [-0.502, -2.911, 2.664], [-1.203, -1.167, 3.154]],
 "forces": [[-4.195, 1.022, -10.979], [5.538, -1.549, 15.262], [1.862, 4.179, -2.789], [-4.241, 1.565, -13.974], [0.029, -2.235, 0.753], [1.096, 1.605, -0.694], [0.017, -0.154, -0.552], [0.964, -4.795, 1.246], [12.108, -7.021, 5.51], [-1.086, 5.229, -1.377], [-0.468, 0.221, -0.257], [0.503, -1.186, -1.083], [-1.779, -2.74, 1.013], [-0.155, -1.445, 3.019], [2.176, 0.883, 9.754], [0.456, -0.224, 0.288], [-0.764, -0.495, 0.016], [-7.446, 0.244, -11.879], [-1.071, 3.504, 0.337], [-3.543, 3.389, 6.385]]}